# Calculated interaction energies (isolated molecules, molecules kept rigid in the shapes that they have in contact, zero with the same shapes far apart, ±0.1 kcal/mol)

## C=C(Br)C1CC1 and CF (fluoromethane), Br···H

distance (Å): interaction energy (kcal/mol)
2.66: -1.6
2.86: -2.6
3.06: -2.9
3.26: -2.7
3.46: -2.4
3.76: -1.9
4.06: -1.5
4.56: -0.9
5.06: -0.6
6.06: -0.3
7.06: -0.1
9.06: -0.1

## C/C(CF)=N/O and c1ccccc1 (benzene), H···C

2.03: -2.3
2.23: -4.0
2.43: -4.4
2.63: -4.2
2.83: -3.7
3.13: -3.0
3.43: -2.3
3.93: -1.5
4.43: -1.0
5.43: -0.4
6.43: -0.2
8.43: -0.1

## c1cnoc1 and Cl (hydrogen chloride), N···Cl

2.83: -2.7
3.03: -5.9
3.23: -6.5
3.43: -6.2
3.63: -5.4
3.93: -4.1
4.23: -3.1
4.73: -1.9
5.23: -1.3
6.23: -0.6
7.23: -0.3
9.23: -0.1